Heats of reaction (computed, gas phase, 298.15 K, machine-learned potential, ±0.8 kcal/mol):

reaction	type	heat of reaction (kcal/mol)	ΔG (kcal/mol)	log10 K
C=CC1CCC(=O)C(C(F)(F)F)C1 + CN = C=CC1CCC(=NC)C(C(F)(F)F)C1 + O	imine formation with methylamine	-1.6	-0.3	0.2
CC(C)CC(F)C(F)F + ClCl = CC(C)CC(F)C(F)(F)Cl + Cl	chlorination of a saturated carbon	-29.2	-28.2	20.7
c1cc2ncnc(CCCC3CCCCCC3)c2cn1 + ClCl = ClC1(CCCc2ncnc3ccncc23)CCCCCC1 + Cl	chlorination of a saturated carbon	-33.7	-32.9	24.1